Tautomers, calculated (gas phase, 298.15 K, from a machine-learned potential, ±1.9 kJ/mol)

tautomer A,tautomer B,ΔH (A to B) (kJ/mol),ΔG (A to B) (kJ/mol)
C=C(O)c1ccccc1CN,CC(=O)c1ccccc1CN,-32.7,-36.4
CS(=O)CC=O,CS(=O)C=CO,3.7,8.1
C=C(O)OC1CN(SC)CCO1,CSN1CCOC(OC(C)=O)C1,-106.3,-110.6
C=CCC(C)=NO,C=CCC(C)N=O,74.3,73.8
CC(=O)OCNC(O)C=S,CC(=O)OCNC(=O)CS,-115.2,-118.9
CC(=O)OCNC(O)=CS,CC(=O)OCNC(=O)CS,-84.9,-86.5
C=C(O)OCNC(O)=CS,CC(=O)OCNC(=O)CS,-193.2,-196.6
C=C(O)OCNC(=O)CS,CC(=O)OCNC(=O)CS,-114.1,-117.0